Computed conformers (gas phase, atoms numbered as in the SMILES, hydrogens last, from a machine-learned potential, ±0.4 kJ/mol)

O=C(CCCl)[C@@H](O)[C@@H]1CO1:

| conformer | shape | energy above the lowest (kJ/mol) |
| --- | --- | --- |
| 1 | O1-C2-C3-C4 133°; C2-C3-C4-Cl5 -56°; O1-C2-C6-O7 -2°; C2-C6-O7-H16 0°; C2-C6-C8-C9 146°; hydrogen bond O7-H···O1 1.97 Å | 0.0 |
| 2 | O1-C2-C3-C4 34°; C2-C3-C4-Cl5 69°; O1-C2-C6-O7 1°; C2-C6-O7-H16 -3°; C2-C6-C8-C9 145°; hydrogen bond O7-H···O1 2.00 Å | 0.0 |
| 3 | O1-C2-C3-C4 51°; C2-C3-C4-Cl5 66°; O1-C2-C6-O7 -1°; C2-C6-O7-H16 -2°; C2-C6-C8-C9 146°; hydrogen bond O7-H···O1 2.00 Å | 0.4 |
| 4 | O1-C2-C3-C4 -6°; C2-C3-C4-Cl5 178°; O1-C2-C6-O7 -7°; C2-C6-O7-H16 5°; C2-C6-C8-C9 147°; hydrogen bond O7-H···O1 1.99 Å | 0.7 |
| 5 | O1-C2-C3-C4 33°; C2-C3-C4-Cl5 71°; O1-C2-C6-O7 161°; C2-C6-O7-H16 157°; C2-C6-C8-C9 -85°; hydrogen bond O7-H···O10 2.14 Å | 3.4 |

O=C(CCCl)[C@@H](O)[C@H]1CO1:

| conformer | shape | energy above the lowest (kJ/mol) |
| --- | --- | --- |
| 1 | O1-C2-C3-C4 7°; C2-C3-C4-Cl5 179°; O1-C2-C6-O7 4°; C2-C6-O7-H16 -2°; C2-C6-C8-C9 -124°; hydrogen bond O7-H···O1 1.97 Å | 0.0 |
| 2 | O1-C2-C3-C4 -16°; C2-C3-C4-Cl5 -73°; O1-C2-C6-O7 -10°; C2-C6-O7-H16 11°; C2-C6-C8-C9 -15°; hydrogen bond O7-H···O1 2.00 Å | 0.8 |
| 3 | O1-C2-C3-C4 0°; C2-C3-C4-Cl5 180°; O1-C2-C6-O7 174°; C2-C6-O7-H16 89°; C2-C6-C8-C9 -161°; hydrogen bond O7-H···O10 2.11 Å | 2.5 |
| 4 | O1-C2-C3-C4 -9°; C2-C3-C4-Cl5 179°; O1-C2-C6-O7 -26°; C2-C6-O7-H16 27°; C2-C6-C8-C9 -42°; hydrogen bond O7-H···O1 2.12 Å | 3.8 |
| 5 | O1-C2-C3-C4 -14°; C2-C3-C4-Cl5 -73°; O1-C2-C6-O7 -171°; C2-C6-O7-H16 90°; C2-C6-C8-C9 -162°; hydrogen bond O7-H···O10 2.09 Å | 4.3 |